# Conformers (computed, gas phase, atoms numbered as in the SMILES, hydrogens last, ±0.4 kJ/mol)

## C=CC[C@H](Br)CCC

conformer,shape,energy above the lowest (kJ/mol)
1,C1-C2-C3-C4 -115°; C2-C3-C4-Br5 -63°; C3-C4-C6-C7 -173°; C4-C6-C7-C8 177°,0.0
2,C1-C2-C3-C4 -120°; C2-C3-C4-Br5 -170°; C3-C4-C6-C7 -172°; C4-C6-C7-C8 179°,0.1
3,C1-C2-C3-C4 -115°; C2-C3-C4-Br5 -63°; C3-C4-C6-C7 -178°; C4-C6-C7-C8 58°,0.5
4,C1-C2-C3-C4 -120°; C2-C3-C4-Br5 -169°; C3-C4-C6-C7 -177°; C4-C6-C7-C8 59°,0.9
5,C1-C2-C3-C4 -121°; C2-C3-C4-Br5 -176°; C3-C4-C6-C7 55°; C4-C6-C7-C8 176°,1.2

## C=CC[C@H](Br)CCC(=O)O

conformer,shape,energy above the lowest (kJ/mol)
1,C1-C2-C3-C4 -122°; C2-C3-C4-Br5 -172°; C3-C4-C6-C7 -175°; C4-C6-C7-C8 67°; C6-C7-C8-O9 4°,0.0
2,C1-C2-C3-C4 -114°; C2-C3-C4-Br5 69°; C3-C4-C6-C7 -171°; C4-C6-C7-C8 68°; C6-C7-C8-O9 4°,3.8
3,C1-C2-C3-C4 -115°; C2-C3-C4-Br5 -64°; C3-C4-C6-C7 -175°; C4-C6-C7-C8 176°; C6-C7-C8-O9 3°,4.0
4,C1-C2-C3-C4 -118°; C2-C3-C4-Br5 -170°; C3-C4-C6-C7 -174°; C4-C6-C7-C8 178°; C6-C7-C8-O9 5°,4.1

## C=CC[C@H](Br)CCCO

conformer,shape,energy above the lowest (kJ/mol)
1,C1-C2-C3-C4 -114°; C2-C3-C4-Br5 -63°; C3-C4-C6-C7 -179°; C4-C6-C7-C8 53°; C6-C7-C8-O9 54°,0.0
2,C1-C2-C3-C4 -121°; C2-C3-C4-Br5 -170°; C3-C4-C6-C7 -179°; C4-C6-C7-C8 63°; C6-C7-C8-O9 -67°,1.5
3,C1-C2-C3-C4 -115°; C2-C3-C4-Br5 -63°; C3-C4-C6-C7 -175°; C4-C6-C7-C8 175°; C6-C7-C8-O9 -61°,2.6
4,C1-C2-C3-C4 -118°; C2-C3-C4-Br5 -67°; C3-C4-C6-C7 56°; C4-C6-C7-C8 177°; C6-C7-C8-O9 62°,3.4
5,C1-C2-C3-C4 -120°; C2-C3-C4-Br5 -170°; C3-C4-C6-C7 -172°; C4-C6-C7-C8 179°; C6-C7-C8-O9 -177°,4.4

## C=CC[C@H](Br)COC

conformer,shape,energy above the lowest (kJ/mol)
1,C1-C2-C3-C4 -116°; C2-C3-C4-Br5 -66°; C3-C4-C6-O7 -63°; C4-C6-O7-C8 -179°,0.0
2,C1-C2-C3-C4 -112°; C2-C3-C4-Br5 69°; C3-C4-C6-O7 -56°; C4-C6-O7-C8 -179°,2.1
3,C1-C2-C3-C4 -114°; C2-C3-C4-Br5 -69°; C3-C4-C6-O7 -60°; C4-C6-O7-C8 -78°,3.2
4,C1-C2-C3-C4 -113°; C2-C3-C4-Br5 -173°; C3-C4-C6-O7 52°; C4-C6-O7-C8 178°,3.3
5,C1-C2-C3-C4 112°; C2-C3-C4-Br5 63°; C3-C4-C6-O7 -58°; C4-C6-O7-C8 -80°,3.9

## C=CC[C@H](C)Br

conformer,shape,energy above the lowest (kJ/mol)
1,C1-C2-C3-C4 117°; C2-C3-C4-C5 -175°,0.0
2,C1-C2-C3-C4 118°; C2-C3-C4-C5 -66°,0.3
3,C1-C2-C3-C4 -119°; C2-C3-C4-C5 57°,0.8
4,C1-C2-C3-C4 -112°; C2-C3-C4-C5 -64°,1.6
5,C1-C2-C3-C4 2°; C2-C3-C4-C5 -169°,5.3

## C=CCC[C@H](Br)N(C)C

conformer,shape,energy above the lowest (kJ/mol)
1,C1-C2-C3-C4 116°; C2-C3-C4-C5 -60°; C3-C4-C5-Br6 -69°; C4-C5-N7-C8 53°,0.0
2,C1-C2-C3-C4 -115°; C2-C3-C4-C5 62°; C3-C4-C5-Br6 -177°; C4-C5-N7-C8 -171°,0.2
3,C1-C2-C3-C4 -117°; C2-C3-C4-C5 178°; C3-C4-C5-Br6 -177°; C4-C5-N7-C8 -172°,2.5
4,C1-C2-C3-C4 1°; C2-C3-C4-C5 177°; C3-C4-C5-Br6 -177°; C4-C5-N7-C8 54°,2.8
5,C1-C2-C3-C4 -118°; C2-C3-C4-C5 -174°; C3-C4-C5-Br6 -70°; C4-C5-N7-C8 53°,3.4